# Calculated conformers (gas phase, atoms numbered as in the SMILES, hydrogens last, ±0.1 kcal/mol)

## C[C@H]1[C@H](/C=N\O)[C@@H](C)[C@H]1[N+](=O)[O-]

conformer: shape, relative energy (kcal/mol)
1: C2-C3-C4-N5 169°; C4-N5-O6-H19 -177°; C7-C9-N10-O11 -130°, 0.00
2: C2-C3-C4-N5 -54°; C4-N5-O6-H19 180°; C7-C9-N10-O11 49°, 0.75
3: C2-C3-C4-N5 -173°; C4-N5-O6-H19 -179°; C7-C9-N10-O11 -35°, 2.40
4: C2-C3-C4-N5 -54°; C4-N5-O6-H19 -180°; C7-C9-N10-O11 -37°, 3.17
5: C2-C3-C4-N5 -172°; C4-N5-O6-H19 -179°; C7-C9-N10-O11 -126°, 3.21

## C[C@H]1[C@@H](/C=N/O)[C@H](C)[C@@H]1[N+](=O)[O-]

1: C2-C3-C4-N5 105°; C4-N5-O6-H19 -179°; C7-C9-N10-O11 102°, 0.00
2: C2-C3-C4-N5 96°; C4-N5-O6-H19 -178°; C7-C9-N10-O11 70°, 0.20
3: C2-C3-C4-N5 -126°; C4-N5-O6-H19 179°; C7-C9-N10-O11 67°, 0.84

## Cc1c(S(=O)(=O)c2c[nH]nc2[N+](=O)[O-])n[nH]c1O

1: C2-C3-S4-O5 -5°; C3-S4-C7-C8 -116°; N10-C11-N12-O13 163°; N16-C17-O18-H25 -178°, 0.00
2: C2-C3-S4-O5 -4°; C3-S4-C7-C8 -118°; N10-C11-N12-O13 -12°; N16-C17-O18-H25 -178°, 0.02
3: C2-C3-S4-O5 -179°; C3-S4-C7-C8 -118°; N10-C11-N12-O13 164°; N16-C17-O18-H25 178°, 3.66

## CCO[C@]12CS[C@]13C[C@H](Cl)C[C@@H]3C[C@H](C(C)=O)O2

1: C1-C2-O3-C4 -167°; C2-O3-C4-C5 -55°; C13-C14-C15-C16 57°, 0.00
2: C1-C2-O3-C4 172°; C2-O3-C4-C5 -73°; C13-C14-C15-C16 -111°, 1.40
3: C1-C2-O3-C4 168°; C2-O3-C4-C5 -75°; C13-C14-C15-C16 -102°, 1.87
4: C1-C2-O3-C4 -121°; C2-O3-C4-C5 -68°; C13-C14-C15-C16 -102°, 2.52

## C=C(/C=C/C(=O)OC)B(O)O

1: C1-C2-C3-C4 179°; C3-C4-C5-O6 1°; C4-C5-O7-C8 180°; C1-C2-B9-O10 -148°; C2-B9-O10-H19 179°, 0.00
2: C1-C2-C3-C4 -166°; C3-C4-C5-O6 180°; C4-C5-O7-C8 -179°; C1-C2-B9-O10 -150°; C2-B9-O10-H19 1°, 0.44
3: C1-C2-C3-C4 -180°; C3-C4-C5-O6 -1°; C4-C5-O7-C8 180°; C1-C2-B9-O10 5°; C2-B9-O10-H19 -179°, 2.17
4: C1-C2-C3-C4 -179°; C3-C4-C5-O6 -180°; C4-C5-O7-C8 179°; C1-C2-B9-O10 5°; C2-B9-O10-H19 -178°, 2.89
5: C1-C2-C3-C4 35°; C3-C4-C5-O6 0°; C4-C5-O7-C8 -180°; C1-C2-B9-O10 173°; C2-B9-O10-H19 -179°, 3.74

## C=C(/C=C\C(=O)OC)B(O)O

1: C1-C2-C3-C4 154°; C3-C4-C5-O6 -7°; C4-C5-O7-C8 179°; C1-C2-B9-O10 -42°; C2-B9-O10-H19 -17°, 0.00
2: C1-C2-C3-C4 161°; C3-C4-C5-O6 154°; C4-C5-O7-C8 174°; C1-C2-B9-O10 -45°; C2-B9-O10-H19 -10°, 2.15
3: C1-C2-C3-C4 -156°; C3-C4-C5-O6 10°; C4-C5-O7-C8 -180°; C1-C2-B9-O10 -125°; C2-B9-O10-H19 -5°, 2.26